Computed bond dissociation enthalpies (gas phase, 298.15 K, ±2 kJ/mol)

**ClCC1CC1 (chloromethylcyclopropane)**

| bond | radicals formed | bond dissociation enthalpy (kJ/mol) |
| --- | --- | --- |
| C-Cl | [Cl] (chlorine atom) + [CH2]C1CC1 | 344 |
| C-C | [CH2]Cl + [CH]1CC1 | 409 |
| C-H | Cl[CH]C1CC1 + [H] (hydrogen atom) | 399 |
| C-H | ClC[C]1CC1 + [H] (hydrogen atom) | 443 |
| C-H | ClCC1[CH]C1 + [H] (hydrogen atom) | 456 |

**ClCC1CC1Oc1ccccc1**

| bond | radicals formed | bond dissociation enthalpy (kJ/mol) |
| --- | --- | --- |
| C-Cl | [Cl] (chlorine atom) + [CH2]C1CC1Oc1ccccc1 | 341 |
| C-C | [CH2]Cl + [CH]1CC1Oc1ccccc1 | 410 |
| C-O | ClCC1[CH]C1 + [O]c1ccccc1 (phenoxy radical) | 318 |
| C-O | [O]C1CC1CCl + [c]1ccccc1 (phenyl radical) | 377 |
| C-H | Cl[CH]C1CC1Oc1ccccc1 + [H] (hydrogen atom) | 400 |
| C-H | ClC[C]1CC1Oc1ccccc1 + [H] (hydrogen atom) | 449 |
| C-H | ClCC1[CH]C1Oc1ccccc1 + [H] (hydrogen atom) | 458 |
| C-H | ClCC1C[C]1Oc1ccccc1 + [H] (hydrogen atom) | 435 |
| C-H | ClCC1CC1Oc1[c]cccc1 + [H] (hydrogen atom) | 476 |
| C-H | ClCC1CC1Oc1c[c]ccc1 + [H] (hydrogen atom) | 471 |
| C-H | ClCC1CC1Oc1cc[c]cc1 + [H] (hydrogen atom) | 475 |